**Dissociation curves, calculated (gas phase, molecules kept rigid in the shapes that they have in contact, zero with the same shapes far apart, machine-learned potential, ±0.4 kJ/mol)**

**OC=O and N#Cc1ccccc1, H···N**

distance (Å): energy (kJ/mol)
1.49: -10
1.69: -28
1.89: -32
2.09: -30
2.29: -26
2.59: -20
2.89: -15
3.39: -9
3.89: -6
4.89: -3
5.89: -2
7.89: -1

**Cl[C@@H]1CCN1 and CC#N, N···C**

3.03: -12
3.23: -18
3.43: -20
3.63: -19
3.83: -17
4.13: -13
4.43: -10
4.93: -7
5.43: -4
6.43: -2
7.43: -1
9.43: 0

**O=C1C[C@@H]1CCl and C=C, C···C**

3.14: -6
3.34: -11
3.54: -12
3.74: -11
3.94: -10
4.24: -8
4.54: -6
5.04: -4
5.54: -2
6.54: -1
7.54: 0
9.54: 0

**[Br-] and C1CCOC1, Br···C**

3.25: -33
3.45: -40
3.65: -42
3.85: -41
4.05: -38
4.35: -33
4.65: -28
5.15: -21
5.65: -16
6.65: -10
7.65: -6
9.65: -3

**N#CC1CC1 and CC(C)=O, N···C**

2.75: -20
2.95: -29
3.15: -31
3.35: -30
3.55: -27
3.85: -22
4.15: -17
4.65: -12
5.15: -8
6.15: -4
7.15: -2
9.15: -1

**CC=O and NC(N)=O, O···H**

1.56: -12
1.76: -31
1.96: -36
2.16: -33
2.36: -29
2.66: -22
2.96: -16
3.46: -10
3.96: -6
4.96: -3
5.96: -2
7.96: -1